# Bonds broken and formed, computed (isolated molecules, 298.15 K, bond dissociation enthalpies in kcal/mol, from a machine-learned potential, ±0.6 kcal/mol)

O=C(CCO)OCC1CC1 + chloromethane (CCl) -> methoxymethylcyclopropane (COCC1CC1) + O=C(Cl)CCO
Broken: O-C in O=C(CCO)OCC1CC1 101.0, C-Cl in chloromethane (CCl) 83.6
Formed: O-C in methoxymethylcyclopropane (COCC1CC1) 83.0, C-Cl in O=C(Cl)CCO 84.6
ΔH = 184.6 - 167.6 = 17.0 kcal/mol

O=C(CCc1ccccc1)NCc1ccccc1 + chlorine (ClCl) -> O=C(NCc1ccccc1)C(Cl)Cc1ccccc1 + hydrogen chloride (Cl)
Broken: C-H in O=C(CCc1ccccc1)NCc1ccccc1 96.8, Cl-Cl in chlorine (ClCl) 57.8
Formed: C-Cl in O=C(NCc1ccccc1)C(Cl)Cc1ccccc1 81.4, H-Cl in hydrogen chloride (Cl) 103.0
ΔH = 154.6 - 184.4 = -29.8 kcal/mol